**Bond dissociation enthalpy by substituent (calculated, isolated molecules, 298.15 K, ±2 kJ/mol)**

substituent,molecule,product,bond dissociation enthalpy (kJ/mol)
methylthio,COC(=O)C(O)SC,CO[C]=O + CS[CH]O,359.5
tert-butyl,COC(=O)C(O)C(C)(C)C,CO[C]=O + CC(C)(C)[CH]O,377.3
acetoxy,COC(=O)C(O)OC(C)=O,CO[C]=O + CC(=O)O[CH]O,369.0
methyl,COC(=O)C(C)O,CO[C]=O + C[CH]O,378.0
hydroxy,COC(=O)C(O)O,CO[C]=O + O[CH]O,379.4

substituent,molecule,product,bond dissociation enthalpy (kJ/mol)
trifluoromethyl,OCCCCC(F)(F)F,OC[CH]CCC(F)(F)F + [H],418.9
fluoro,OCCCCF,OC[CH]CCF + [H],413.4
ethyl,CCCCCCO,CCCC[CH]CO + [H],418.9
acetamido,CC(=O)NCCCCO,CC(=O)NCC[CH]CO + [H],412.0
carboxy,O=C(O)CCCCO,O=C(O)CC[CH]CO + [H],419.4

substituent,molecule,product,bond dissociation enthalpy (kJ/mol)
methoxymethyl,COCC(O)C(=O)CF,COCC(O)[C]=O + [CH2]F,352.2
carbamoyl,NC(=O)C(O)C(=O)CF,NC(=O)C(O)[C]=O + [CH2]F,358.8
2-thienyl,O=C(CF)C(O)c1cccs1,O=[C]C(O)c1cccs1 + [CH2]F,361.3
formyl,O=CC(O)C(=O)CF,O=[C]C(O)C=O + [CH2]F,351.4
phenoxy,O=C(CF)C(O)Oc1ccccc1,O=[C]C(O)Oc1ccccc1 + [CH2]F,359.4